# Computed conformers of C=C[C@@H]1CC[C@@H](CO[C@@]2(Br)CC[C@@H](CCO)N2)C[C@H](C)N1 (isolated molecules, atoms numbered as in the SMILES, hydrogens last, from a machine-learned potential, ±0.1 kcal/mol)

conformer,shape,relative energy (kcal/mol)
1,C1-C2-C3-C4 -118°; C5-C6-C7-O8 -67°; C6-C7-O8-C9 -65°; C7-O8-C9-Br10 -155°; C12-C13-C14-C15 27°; hydrogen bond O16-H···N21 1.96 Å,0.00
2,C1-C2-C3-C4 0°; C5-C6-C7-O8 59°; C6-C7-O8-C9 169°; C7-O8-C9-Br10 -70°; C12-C13-C14-C15 -179°,0.80
3,C1-C2-C3-C4 -2°; C5-C6-C7-O8 60°; C6-C7-O8-C9 -167°; C7-O8-C9-Br10 75°; C12-C13-C14-C15 77°,0.90
4,C1-C2-C3-C4 -106°; C5-C6-C7-O8 -177°; C6-C7-O8-C9 -170°; C7-O8-C9-Br10 -66°; C12-C13-C14-C15 -77°,1.69
5,C1-C2-C3-C4 4°; C5-C6-C7-O8 70°; C6-C7-O8-C9 -172°; C7-O8-C9-Br10 67°; C12-C13-C14-C15 -175°; hydrogen bond O16-H···N17 2.11 Å,3.23